**Computed tautomeric equilibria (gas phase, 298.15 K, ±0.5 kcal/mol)**

tautomer A: tautomer B, ΔH (A to B) (kcal/mol), ΔG (A to B) (kcal/mol)
- CSc1cc(Br)n[nH]1: CSc1cc(Br)[nH]n1, -0.5, -0.5
- O=c1cc[nH]c(O)c1: O=c1cc(O)cc[nH]1, -9.1, -8.8
- O=C1C=C(O)N=CC1: O=c1cc(O)cc[nH]1, -19.2, -18.4
- O=C1CC(O)=CC=N1: O=c1cc(O)cc[nH]1, -21.8, -21.0
- O=C1CC=NC(=O)C1: O=c1cc(O)cc[nH]1, -18.8, -17.7
- CC(C)(C)C=C(O)OC(=O)CC(F)F: CC(C)(C)CC(=O)OC(=O)CC(F)F, -18.2, -18.4
- CC(C)(C)CC(=O)OC(O)=CC(F)F: CC(C)(C)CC(=O)OC(=O)CC(F)F, -15.7, -15.9
- CC(C)(C)C=C(O)OC(O)=CC(F)F: CC(C)(C)CC(=O)OC(=O)CC(F)F, -43.1, -42.4
- CC(O)=Nc1cnno1: CC(=O)Nc1cnno1, -8.3, -8.9
- C=C(O)N=c1cn[nH]o1: CC(=O)Nc1cnno1, -41.0, -42.0
- CC(=O)N=c1cn[nH]o1: CC(=O)Nc1cnno1, -24.4, -25.0
- C=C(O)CCN(C=O)Cc1ccccc1: CC(=O)CCN(C=O)Cc1ccccc1, -12.3, -12.6
- CC(O)=CCN(C=O)Cc1ccccc1: CC(=O)CCN(C=O)Cc1ccccc1, -8.8, -9.2
- C=C(O)Oc1cocc1CO: CC(=O)Oc1cocc1CO, -25.8, -26.6
- OC(C=CCCl)=CCc1ccccc1: O=C(C=CCCl)CCc1ccccc1, -8.0, -8.0
- N=C(O)CNC(O)=C(N)N: NC(=O)CNC(=O)C(N)N, -37.3, -37.5
- N=C(O)CNC(=O)C(N)N: NC(=O)CNC(=O)C(N)N, -10.3, -11.0
- NC(=O)CN=C(O)C(N)N: NC(=O)CNC(=O)C(N)N, -11.3, -11.0
- N=C(O)CNC(O)C(=N)N: NC(=O)CNC(=O)C(N)N, -25.2, -25.4